## Acidities of CNC(=O)NCO, computed (gas phase, 298.15 K, machine-learned potential, ±0.4 kcal/mol)

ion formed: atom; deprotonation enthalpy (kcal/mol)
C[N-]C(=O)NCO: N; 355.3
CNC(=O)[N-]CO: N; 355.8
CNC(=O)NC[O-]: O; 356.9